Geometry, computed (gas phase, Å, at the energy minimum)

24
C5H14N4O
H 0.361 0.422 1.824
H 1.460 -2.086 -0.640
H 0.073 -3.890 -1.448
H -1.880 -1.362 1.681
H -0.519 2.733 0.465
H 0.995 0.526 -1.017
C -1.352 0.237 0.480
N 1.183 0.706 -0.040
C -0.043 -1.405 0.719
C 0.163 0.121 0.793
C 0.372 -2.063 -0.577
H -1.153 -3.379 -0.506
H -0.160 3.574 -1.877
H 0.348 -1.988 1.553
H 2.210 2.441 -0.483
H -1.952 0.893 1.112
H 1.661 2.303 1.194
C 1.388 2.121 0.153
N -0.143 -3.426 -0.576
H -1.550 0.473 -0.565
H 0.001 -1.461 -1.419
N 0.263 3.015 -0.118
O -0.197 2.717 -1.450
N -1.530 -1.222 0.742
SMILES: NC[C@@H]1NC[C@@H]1NCNO

24
C5H14N4O
N 0.232 -0.592 -2.241
C 1.044 -0.460 -1.003
C -1.014 -0.543 -1.435
H 2.712 0.575 -0.168
C 2.259 0.428 -1.151
C -0.205 0.072 -0.280
H 0.372 -1.458 -2.744
H 2.686 2.280 -1.907
N 1.870 1.724 -1.694
N -1.985 -0.543 2.898
H 0.291 -0.185 1.665
H -1.848 -1.547 2.825
H -1.392 -1.528 -1.149
H -1.359 0.318 4.466
H -1.739 1.105 1.686
O -0.899 -0.138 3.759
H -1.810 0.050 -1.881
H 1.331 -1.424 -0.572
N -0.453 -0.474 1.039
H -2.521 -0.300 0.937
H 2.994 -0.104 -1.769
H -0.233 1.165 -0.315
C -1.706 0.013 1.594
H 1.372 1.566 -2.562
SMILES: NC[C@@H]1NC[C@H]1NCNO

23
C6H12N2OS2
S 0.478 -1.966 -2.200
H -0.517 -1.737 0.400
C -0.008 0.886 0.236
H 0.503 -0.153 2.024
C -1.281 0.077 -1.484
C 0.159 -0.199 -1.942
H -0.244 1.925 -0.052
H 0.384 0.294 -2.885
S 2.164 -0.892 -0.135
H -1.982 -0.664 -1.857
H -0.663 1.233 3.442
C 0.361 0.877 1.703
C 1.067 -2.294 -0.512
C 1.036 0.371 -0.775
H -0.740 2.465 2.391
H -1.973 0.347 0.467
N -1.155 0.022 -0.032
H 1.315 1.397 1.843
O 0.070 -2.522 0.419
H -1.590 1.074 -1.826
H 1.698 -3.179 -0.562
H 1.669 1.185 -1.123
N -0.751 1.456 2.461
SMILES: NC[C@@H]1NC[C@@H]2S[C@H](O)S[C@H]12

23
C6H13N3O
H -0.920 1.072 -2.322
H 1.123 2.490 -1.906
H -2.563 -2.308 0.522
C -1.439 -1.000 -0.573
C 1.174 -0.721 0.580
H -0.659 -1.656 -0.975
C -0.863 0.388 -0.381
H -0.323 2.949 -0.991
N -2.027 -1.466 0.679
H -2.232 -0.948 -1.322
N -0.239 0.907 -1.593
H 2.119 1.520 0.021
C 0.297 0.486 0.632
H 1.002 2.549 0.901
H 2.063 -3.064 2.161
H -1.293 -1.707 1.334
H -0.086 0.583 1.645
H 1.752 -0.934 -0.317
N 1.224 -1.500 1.585
H -1.668 1.043 -0.016
C 1.065 1.750 0.166
O 2.088 -2.582 1.332
C 0.405 2.147 -1.163
SMILES: NC[C@@H]1NCC[C@@H]1/C=N/O

23
C6H13N3O
H 0.393 1.357 -0.887
O -2.109 2.968 1.571
H 1.755 -1.466 2.396
H -0.686 0.388 -2.672
C -0.334 0.625 -0.538
H 3.217 -1.063 1.824
C -0.578 -1.530 -1.658
H 1.451 0.733 1.545
H -0.441 -1.990 -2.635
N -1.099 2.530 0.698
C -1.025 -0.066 -1.744
H -2.147 0.770 0.766
N 2.266 -1.260 1.547
H -1.865 3.883 1.726
H 1.038 -2.317 -0.609
C -1.288 1.313 0.372
H -2.109 0.030 -1.704
H -1.326 -2.115 -1.105
H -0.270 -0.984 0.899
C 1.676 -0.102 0.872
C 0.412 -0.524 0.159
H 2.381 0.251 0.119
N 0.687 -1.430 -0.943
SMILES: NC[C@@H]1NCC[C@H]1/C=N/O

35
C11H19F3N2
H 0.392 0.644 2.147
C 1.770 -1.364 1.398
H 1.817 -1.462 2.490
H 2.548 3.495 2.171
C 1.235 2.303 1.140
H 0.331 2.921 1.173
C -2.436 -1.840 -0.546
H -0.372 -0.785 -3.053
H -0.797 -2.545 -1.567
H 2.778 0.417 1.493
H -1.381 1.424 -3.010
H 2.549 -1.999 0.976
C -1.378 0.842 -2.087
H 1.755 2.521 0.207
F -3.034 -0.759 -0.022
C -1.108 -1.557 -1.217
C 0.004 -1.007 -0.315
C -1.265 -0.640 -2.440
H -1.200 0.548 0.572
C 0.387 -1.829 0.909
N 2.018 0.012 0.961
F -2.314 -2.731 0.449
C 0.838 0.838 1.154
H 0.714 1.217 -1.689
H 0.884 -1.000 -0.966
F -3.307 -2.367 -1.422
H 0.410 -2.895 0.682
C -0.222 0.458 0.094
H 1.668 2.521 3.127
C -0.247 1.309 -1.174
H -2.115 -0.957 -3.042
H -2.333 1.031 -1.593
N 2.160 2.564 2.243
H -0.389 2.365 -0.939
H -0.359 -1.694 1.693
SMILES: NC[C@@H]1NCC[C@@H]2[C@@H]1CCC[C@@H]2C(F)(F)F